Conformers of C=C[C@@H]1[C@@H](OC(=O)[C@@H]2CCCNC2)[C@H](N)C[C@H]1S(C)(=O)=O, calculated (isolated molecules, atoms numbered as in the SMILES, hydrogens last, ±0.4 kJ/mol)

{"conformer": "1", "shape": "C1-C2-C3-C4 -115°; C3-C4-O5-C6 -146°; C4-O5-C6-O7 13°; O5-C6-C8-C9 175°; C4-C14-N15-H38 179°; C6 on C8 axial", "energy_above_the_lowest_kj_per_mol": 0.0}
{"conformer": "2", "shape": "C1-C2-C3-C4 -127°; C3-C4-O5-C6 -147°; C4-O5-C6-O7 13°; O5-C6-C8-C9 176°; C4-C14-N15-H38 179°; C6 on C8 axial", "energy_above_the_lowest_kj_per_mol": 5.8}
{"conformer": "3", "shape": "C1-C2-C3-C4 0°; C3-C4-O5-C6 -136°; C4-O5-C6-O7 8°; O5-C6-C8-C9 -157°; C4-C14-N15-H38 176°; C6 on C8 equatorial", "energy_above_the_lowest_kj_per_mol": 9.2}
{"conformer": "4", "shape": "C1-C2-C3-C4 5°; C3-C4-O5-C6 -119°; C4-O5-C6-O7 -5°; O5-C6-C8-C9 -77°; C4-C14-N15-H38 176°; C6 on C8 equatorial", "energy_above_the_lowest_kj_per_mol": 9.4}
{"conformer": "5", "shape": "C1-C2-C3-C4 -126°; C3-C4-O5-C6 -94°; C4-O5-C6-O7 -6°; O5-C6-C8-C9 -74°; C4-C14-N15-H38 -179°; C6 on C8 equatorial", "energy_above_the_lowest_kj_per_mol": 16.5}